Computed positions (Å), relaxed positions (Å), forces (meV/Å, ±9) and work on the way back, half of force times distance (meV), a distorted molecule. Atoms in the order of the SMILES, hydrogens last

**NC(=O)CC(=O)NCCc1ccccc1**

atom x y z x0 y0 z0 Fx Fy Fz work
N1 1.456 -2.754 1.692 1.456 -2.754 1.692 40 39 6 0
C2 0.233 -2.267 2.002 0.233 -2.267 2.002 -10 18 1 0
O3 -0.807 -2.866 1.809 -0.807 -2.866 1.809 -8 -12 -1 0
C4 0.249 -0.892 2.666 0.249 -0.892 2.666 -32 3 10 0
C5 1.100 0.097 1.900 1.100 0.097 1.900 -33 7 3 0
O6 2.309 -0.054 1.780 2.309 -0.054 1.780 35 0 -7 0
N7 0.436 1.137 1.349 0.436 1.137 1.349 40 3 -12 0
C8 1.086 2.004 0.383 1.086 2.004 0.383 -29 -3 -2 0
C9 1.259 1.323 -0.980 1.259 1.323 -0.980 -23 77 -28 0
C10 -0.049 0.800 -1.505 -0.049 0.800 -1.505 -390 -78 -165 0
C11 -0.431 -0.519 -1.260 -0.431 -0.519 -1.260 4 -6 9 0
C12 -1.679 -0.987 -1.659 -1.679 -0.987 -1.659 49 433 -112 0
C13 -2.559 -0.138 -2.320 -2.559 -0.138 -2.320 -617 2190 -998 0
C14 -2.267 1.256 -2.643 -2.186 1.177 -2.580 7096 -6944 5465 734
C15 -0.941 1.642 -2.171 -0.941 1.642 -2.171 -2164 478 -1134 0
H16 1.501 -3.627 1.200 1.501 -3.627 1.200 4 -23 -13 0
H17 2.252 -2.136 1.722 2.252 -2.136 1.722 -25 -23 1 0
H18 -0.785 -0.571 2.764 -0.785 -0.571 2.764 18 -8 -5 0
H19 0.685 -0.999 3.659 0.685 -0.999 3.659 1 1 3 0
H20 -0.567 1.081 1.328 -0.567 1.081 1.328 -22 2 8 0
H21 2.056 2.285 0.785 2.056 2.285 0.785 16 8 5 0
H22 0.475 2.900 0.284 0.475 2.900 0.284 9 -14 1 0
H23 1.688 2.048 -1.674 1.688 2.048 -1.674 -4 -17 15 0
H24 1.973 0.507 -0.867 1.973 0.507 -0.867 -15 -5 -10 0
H25 0.253 -1.187 -0.752 0.253 -1.187 -0.752 14 -11 8 0
H26 -1.960 -2.008 -1.445 -1.960 -2.008 -1.445 -51 38 -33 0
H27 -3.529 -0.499 -2.634 -3.529 -0.499 -2.634 -28 -238 65 0
H28 -2.863 1.838 -3.102 -2.863 1.838 -3.102 -4112 4024 -3168 0
H29 -0.656 2.667 -2.374 -0.656 2.667 -2.374 237 63 89 0

Sum of the work: 734 meV. Energy above the relaxed shape: 690 meV